One bond to hydrogen stretched or pressed: computed positions (nm) and forces (kJ/mol/nm, ±9); atoms in the order of the SMILES, hydrogens last

molecule	bond	relaxed length (nm)	length (nm)	force on H, away from its neighbour (kJ/mol/nm)	energy above the relaxed shape (kJ/mol)
CC#C[C@H]1C[C@@H]2CCC[C@H]1C2	C7–H20	0.1094	0.1006	3500	14.1

CC#C[C@H]1C[C@@H]2CCC[C@H]1C2

Positions:
C1 -0.0550 0.4281 -0.1502
C2 -0.0285 0.3016 -0.0823
C3 -0.0059 0.1976 -0.0255
C4 0.0199 0.0699 0.0411
C5 -0.1123 0.0002 0.0865
C6 -0.1132 -0.1364 0.0157
C7 -0.0395 -0.2430 0.0970
C8 0.0994 -0.1947 0.1388
C9 0.1749 -0.1304 0.0223
C10 0.0865 -0.0322 -0.0549
C11 -0.0342 -0.1066 -0.1118
H12 0.0114 0.5063 -0.1135
H13 -0.0396 0.4184 -0.2576
H14 -0.1576 0.4604 -0.1335
H15 0.0850 0.0886 0.1267
H16 -0.1974 0.0599 0.0546
H17 -0.1174 -0.0096 0.1951
H18 -0.2150 -0.1697 -0.0051
H19 -0.0975 -0.2696 0.1856
H20 -0.0312 -0.3262 0.0411
H21 0.0889 -0.1214 0.2192
H22 0.1574 -0.2771 0.1804
H23 0.2088 -0.2080 -0.0470
H24 0.2641 -0.0796 0.0594
H25 0.1450 0.0188 -0.1314
H26 -0.0912 -0.0415 -0.1783
H27 -0.0063 -0.1966 -0.1668

Forces:
C1 2 7 8
C2 -12 47 -27
C3 13 -69 33
C4 16 33 7
C5 -18 -15 14
C6 -28 77 56
C7 -279 2687 1844
C8 -15 99 55
C9 17 -15 -10
C10 12 11 8
C11 17 -31 -2
H12 -1 0 -3
H13 0 0 -6
H14 -2 -1 -2
H15 -10 -5 -18
H16 -6 14 -1
H17 3 1 -24
H18 1 3 -1
H19 -9 64 42
H20 292 -2888 -1955
H21 17 -14 -13
H22 11 -23 5
H23 -1 12 4
H24 -9 -5 -3
H25 -3 0 2
H26 -9 5 -11
H27 1 8 -2